## Computed reaction thermochemistry (isolated molecules, 298.15 K, machine-learned potential, ±0.7 kcal/mol)

reaction	type	ΔH (kcal/mol)	Gibbs energy of reaction (kcal/mol)
C=Cc1cnccc1C=O + methylamine, CN ⇌ C=Cc1cnccc1C=NC + water, O	imine formation with methylamine	-6.6	-5.4
C=Cc1cnccc1C=O + hydroxylamine, NO ⇌ C=Cc1cnccc1C=NO + water, O	oxime formation	-14.1	-13.0
C=Cc1cnccc1C=O + hydrogen, [H][H] ⇌ CCc1cnccc1C=O	hydrogenation of the C=C bond	-29.8	-21.1
C=Cc1cnccc1C=O + nitric acid, O[N+](=O)[O-] ⇌ C=Cc1c(C=O)ccnc1[N+](=O)[O-] + water, O	nitration of the aromatic ring with nitric acid	-24.9	-23.7
C=Cc1cnccc1CC + chlorine, ClCl ⇌ C=Cc1cnccc1C(C)Cl + hydrogen chloride, Cl	chlorination of a saturated carbon	-28.6	-27.9
C=Cc1cnccc1CC + water, O ⇌ CCc1ccncc1CCO	addition of water to the C=C bond	-7.9	3.4
C=Cc1cnccc1CC + bromine, BrBr ⇌ CCc1ccncc1C(Br)CBr	addition of bromine to the C=C bond	-26.5	-14.8
C=Cc1cnccc1CC + methane, C ⇌ ethylene, C=C + CCc1ccncc1C	exchange of groups with methane	5.8	4.7
C=Cc1cnccc1CN + 1,3-butadiene, C=CC=C ⇌ NCc1ccncc1C1CC=CCC1	Diels-Alder reaction with 1,3-butadiene	-37.4	-22.6
C=Cc1cnccc1CN + chlorine, ClCl ⇌ C=Cc1cncc(Cl)c1CN + hydrogen chloride, Cl	chlorination of the aromatic ring	-28.4	-27.9
C=Cc1cnccc1CN + hydrogen bromide, Br ⇌ NCc1ccncc1CCBr	addition of hydrogen bromide to the C=C bond	-15.4	-4.5
C=Cc1cnccc1CN + methane, C ⇌ C=Cc1cnccc1C + methylamine, CN	exchange of groups with methane	3.6	1.5
C=Cc1cnccc1Cl + bromine, BrBr ⇌ Clc1ccncc1C(Br)CBr	addition of bromine to the C=C bond	-25.5	-14.0
C=Cc1cnccc1Cl + water, O ⇌ OCCc1cnccc1Cl	addition of water to the C=C bond	-8.3	2.8
C=Cc1cnccc1Cl + chlorine, ClCl ⇌ C=Cc1cncc(Cl)c1Cl + hydrogen chloride, Cl	chlorination of the aromatic ring	-26.5	-25.9
C=Cc1cnccc1Cl + hydrogen bromide, Br ⇌ Clc1ccncc1CCBr	addition of hydrogen bromide to the C=C bond	-16.1	-5.2
C=Cc1cnccc1F + methane, C ⇌ ethylene, C=C + Cc1cnccc1F	exchange of groups with methane	5.4	4.1
C=Cc1cnccc1F + 1,3-butadiene, C=CC=C ⇌ Fc1ccncc1C1CC=CCC1	Diels-Alder reaction with 1,3-butadiene	-37.9	-23.1
C=Cc1cnccc1F + nitric acid, O[N+](=O)[O-] ⇌ C=Cc1cnc([N+](=O)[O-])cc1F + water, O	nitration of the aromatic ring with nitric acid	-27.5	-26.2
C=Cc1cnccc1F + hydrogen, [H][H] ⇌ CCc1cnccc1F	hydrogenation of the C=C bond	-29.5	-21.1
C=Cc1cnccc1S(C)(=O)=O + 1,3-butadiene, C=CC=C ⇌ CS(=O)(=O)c1ccncc1C1CC=CCC1	Diels-Alder reaction with 1,3-butadiene	-37.5	-22.7
C=Cc1cnccc1S(C)(=O)=O + nitric acid, O[N+](=O)[O-] ⇌ C=Cc1c(S(C)(=O)=O)ccnc1[N+](=O)[O-] + water, O	nitration of the aromatic ring with nitric acid	-23.7	-22.5
C=Cc1cnccc1S(C)(=O)=O + hydrogen bromide, Br ⇌ CC(Br)c1cnccc1S(C)(=O)=O	addition of hydrogen bromide to the C=C bond	-16.1	-5.2
C=Cc1cnccc1S(C)(=O)=O + water, O ⇌ CC(O)c1cnccc1S(C)(=O)=O	addition of water to the C=C bond	-11.0	1.1
C=Cc1cnccc1SC + chlorine, ClCl ⇌ C=Cc1cnc(Cl)cc1SC + hydrogen chloride, Cl	chlorination of the aromatic ring	-31.0	-30.5
C=Cc1cnccc1SC + hydrogen, [H][H] ⇌ CCc1cnccc1SC	hydrogenation of the C=C bond	-29.4	-20.8
C=Cc1cnccc1SC + hydrogen chloride, Cl ⇌ CSc1ccncc1C(C)Cl	addition of hydrogen chloride to the C=C bond	-12.2	-1.7
C=Cc1cnccc1SC + chlorine, ClCl ⇌ C=Cc1cnccc1SCCl + hydrogen chloride, Cl	chlorination of a saturated carbon	-25.3	-24.6
CC(=O)Nc1ccncc1C(=O)O ⇌ CC(=O)Nc1ccncc1 + carbon dioxide, O=C=O	loss of carbon dioxide	-0.9	-12.3
CC(=O)Nc1ccncc1C(=O)O + chlorine, ClCl ⇌ O=C(CCl)Nc1ccncc1C(=O)O + hydrogen chloride, Cl	chlorination of a saturated carbon	-25.1	-23.9
CC(=O)Nc1ccncc1C(=O)O + chlorine, ClCl ⇌ CC(=O)Nc1cc(Cl)ncc1C(=O)O + hydrogen chloride, Cl	chlorination of the aromatic ring	-30.5	-30.0
CC(=O)Nc1ccncc1C(=O)O + chlorine, ClCl ⇌ CC(=O)Nc1ccnc(Cl)c1C(=O)O + hydrogen chloride, Cl	chlorination of the aromatic ring	-23.6	-23.1